## Calculated bond strengths (gas phase, 298.15 K, ±0.5 kcal/mol)

### C=C(C)C(N)(O)CCc1ccccc1

bond  radicals formed                                      bond dissociation enthalpy (kcal/mol)
C-C   C=[C]C(N)(O)CCc1ccccc1 + methyl radical ([CH3])      99.8
C-C   C=[C]C + N[C](O)CCc1ccccc1                           93.0
C-N   C=C(C)[C](O)CCc1ccccc1 + amino radical ([NH2])       74.3
C-O   C=C(C)[C](N)CCc1ccccc1 + hydroxyl radical ([OH])     80.6
C-C   C=C(C)[C](N)O + [CH2]Cc1ccccc1                       72.2
C-C   [CH2]C(N)(O)C(=C)C + benzyl radical ([CH2]c1ccccc1)  78.5
C-C   [CH2]CC(N)(O)C(=C)C + phenyl radical ([c]1ccccc1)    101.7
C-H   [CH]=C(C)C(N)(O)CCc1ccccc1 + hydrogen atom ([H])     111.5
C-H   [CH2]C(=C)C(N)(O)CCc1ccccc1 + hydrogen atom ([H])    88.1
N-H   C=C(C)C([NH])(O)CCc1ccccc1 + hydrogen atom ([H])     102.0
O-H   C=C(C)C(N)([O])CCc1ccccc1 + hydrogen atom ([H])      104.2
C-H   C=C(C)C(N)(O)[CH]Cc1ccccc1 + hydrogen atom ([H])     99.8
C-H   C=C(C)C(N)(O)C[CH]c1ccccc1 + hydrogen atom ([H])     87.2
C-H   C=C(C)C(N)(O)CCc1[c]cccc1 + hydrogen atom ([H])      111.6
C-H   C=C(C)C(N)(O)CCc1c[c]ccc1 + hydrogen atom ([H])      112.4
C-H   C=C(C)C(N)(O)CCc1cc[c]cc1 + hydrogen atom ([H])      112.1

### N#CCC(=O)C(O)[N+](=O)[O-]

bond  radicals formed                                      bond dissociation enthalpy (kcal/mol)
C-C   [C]#N + [CH2]C(=O)C(O)[N+](=O)[O-]                   108.4
C-C   [CH2]C#N + O=[C]C(O)[N+](=O)[O-]                     77.0
C-C   N#CC[C]=O + O=[N+]([O-])[CH]O                        69.1
C-O   N#CCC(=O)[CH][N+](=O)[O-] + hydroxyl radical ([OH])  94.2
C-H   N#C[CH]C(=O)C(O)[N+](=O)[O-] + hydrogen atom ([H])   89.7
C-H   N#CCC(=O)[C](O)[N+](=O)[O-] + hydrogen atom ([H])    86.3
O-H   N#CCC(=O)C([O])[N+](=O)[O-] + hydrogen atom ([H])    108.7
C-N   N#CCC(=O)[CH]O + O=[N+][O-]                          37.7

### C=CC=C(Cl)C(=O)c1ccc(C)cc1

bond  radicals formed                                       bond dissociation enthalpy (kcal/mol)
C-C   vinyl radical ([CH]=C) + [CH]=C(Cl)C(=O)c1ccc(C)cc1   117.5
C-Cl  C=CC=[C]C(=O)c1ccc(C)cc1 + chlorine atom ([Cl])       91.4
C-C   C=CC=[C]Cl + Cc1ccc([C]=O)cc1                         92.5
C-C   C=CC=C(Cl)[C]=O + Cc1cc[c]cc1                         96.3
C-C   C=CC=C(Cl)C(=O)c1cc[c]cc1 + methyl radical ([CH3])    103.8
C-H   [CH]=CC=C(Cl)C(=O)c1ccc(C)cc1 + hydrogen atom ([H])   111.9
C-H   C=[C]C=C(Cl)C(=O)c1ccc(C)cc1 + hydrogen atom ([H])    96.8
C-H   C=C[C]=C(Cl)C(=O)c1ccc(C)cc1 + hydrogen atom ([H])    103.1
C-H   C=CC=C(Cl)C(=O)c1[c]cc(C)cc1 + hydrogen atom ([H])    111.8
C-H   C=CC=C(Cl)C(=O)c1c[c]c(C)cc1 + hydrogen atom ([H])    112.7
C-H   [CH2]c1ccc(C(=O)C(Cl)=CC=C)cc1 + hydrogen atom ([H])  89.0

### C=CC1Nc2nc[nH]c2CC1OC(F)(F)F

bond  radicals formed                                        bond dissociation enthalpy (kcal/mol)
C-C   vinyl radical ([CH]=C) + FC(F)(F)OC1[CH]Nc2nc[nH]c2C1  93.0
C-O   C=CC1[CH]Cc2[nH]cnc2N1 + [O]C(F)(F)F                   100.3
C-O   C=CC1Nc2nc[nH]c2CC1[O] + F[C](F)F                      102.0
C-F   C=CC1Nc2nc[nH]c2CC1O[C](F)F + fluorine atom ([F])      128.0
C-H   [CH]=CC1Nc2nc[nH]c2CC1OC(F)(F)F + hydrogen atom ([H])  111.8
C-H   C=[C]C1Nc2nc[nH]c2CC1OC(F)(F)F + hydrogen atom ([H])   109.2
C-H   C=C[C]1Nc2nc[nH]c2CC1OC(F)(F)F + hydrogen atom ([H])   77.6
N-H   C=CC1[N]c2nc[nH]c2CC1OC(F)(F)F + hydrogen atom ([H])   85.4
C-H   C=CC1Nc2n[c][nH]c2CC1OC(F)(F)F + hydrogen atom ([H])   117.3
N-H   C=CC1NC2=C(CC1OC(F)(F)F)[N]C=N2 + hydrogen atom ([H])  79.5
C-H   C=CC1Nc2nc[nH]c2[CH]C1OC(F)(F)F + hydrogen atom ([H])  82.4
C-H   C=CC1Nc2nc[nH]c2C[C]1OC(F)(F)F + hydrogen atom ([H])   100.4

### CN(C)CN=CS(C)(=O)=O

bond  radicals formed                                bond dissociation enthalpy (kcal/mol)
C-N   methyl radical ([CH3]) + C[N]CN=CS(C)(=O)=O    78.8
C-N   C[N]C + [CH2]N=CS(C)(=O)=O                     70.0
C-N   [CH2]N(C)C + CS(=O)(=O)C=[N]                   70.0
C-S   [CH]=NCN(C)C + C[S](=O)=O                      65.9
C-S   CN(C)CN=C[S](=O)=O + methyl radical ([CH3])    70.9
C-H   [CH2]N(C)CN=CS(C)(=O)=O + hydrogen atom ([H])  93.0
C-H   CN(C)[CH]N=CS(C)(=O)=O + hydrogen atom ([H])   72.1
C-H   CN(C)CN=[C]S(C)(=O)=O + hydrogen atom ([H])    96.0
C-H   [CH2]S(=O)(=O)C=NCN(C)C + hydrogen atom ([H])  105.5

### C=Cc1cc(SC)no1

bond  radicals formed                           bond dissociation enthalpy (kcal/mol)
C-C   vinyl radical ([CH]=C) + CSc1c[c]on1      124.2
C-S   C=Cc1c[c]no1 + C[S]                       91.9
C-S   C=Cc1cc([S])no1 + methyl radical ([CH3])  72.4
C-H   [CH]=Cc1cc(SC)no1 + hydrogen atom ([H])   112.9
C-H   C=[C]c1cc(SC)no1 + hydrogen atom ([H])    106.2
C-H   C=Cc1[c]c(SC)no1 + hydrogen atom ([H])    121.7
C-H   [CH2]Sc1cc(C=C)on1 + hydrogen atom ([H])  95.8